Geometry, computed (isolated molecules, Å, at the energy minimum):

49
C12H26B2N4O5
H 0.9744 -4.9515 -0.3695
H -2.4258 -0.6076 1.3995
B 0.1018 0.3742 2.2124
C 0.4588 -0.9284 -1.5139
O -1.7760 -3.5589 -0.9750
C -0.7227 3.2954 -0.9110
C 0.0349 4.9332 -2.6311
H -0.5452 -1.2436 2.9877
O -0.0924 -0.4314 3.2847
H 0.7794 2.0445 1.5677
N -1.1873 -2.2622 1.5476
H -1.9859 -1.2804 -0.1694
C 1.0887 -2.0519 0.6721
C -0.8993 1.1551 -0.0139
C 0.1358 3.4912 -2.1628
C 0.4375 5.2209 -0.2704
H 1.5129 -1.8235 1.6558
H 1.1727 3.2443 -1.9316
H 0.6034 5.0785 -3.5488
H 1.6476 -5.6615 1.9825
N 0.5579 5.8190 -1.5782
C 0.7340 -0.7351 -0.0224
C 0.3602 -4.0660 1.9195
O 0.2457 -4.7524 -0.9890
H -1.8874 1.1078 -0.4941
N 1.5327 -4.8156 1.4414
H 0.3721 0.0329 -2.0197
H -1.0143 5.1554 -2.8506
O 0.8004 1.5209 2.3834
C -0.4424 -0.0559 0.7457
N -0.1862 2.2025 -0.1214
H -0.4561 -1.4885 -1.7032
H -0.1973 2.8064 -2.9417
H -0.4452 -4.7836 2.0916
H 0.4130 5.9981 0.4867
C -1.6053 -1.0507 0.8313
H 2.3727 -4.2694 1.5804
H 0.0478 6.6898 -1.5926
H -1.9932 -2.8701 1.6327
H -1.9412 -4.1473 -1.7162
H 1.8633 -2.5579 0.0917
O -0.7620 4.4667 -0.1228
H 1.6013 -0.0755 0.0641
C -0.0953 -3.0138 0.8877
H 0.5453 -3.5462 2.8642
H 1.2888 4.5667 -0.0778
B -0.5411 -3.7977 -0.4368
H 1.2825 -1.4727 -1.9771
H -1.7638 3.0961 -1.1896

Structure: C[C@@H]1C[C@](CN)(B(O)O)NC[C@@]1(/C=N/[C@@H]1CCNCO1)B(O)O